## Calculated enthalpies of isomers (isolated molecules, 298.15 K)

### C8H15N (±0.8 kJ/mol)

isomer,relative enthalpy (kJ/mol)
C=CCN/C=C/C(C)C,0.0
C=CCN/C=C\C(C)C,2.4

### C13H9N3O2 (±3 kJ/mol)

isomer,relative enthalpy (kJ/mol)
C#Cc1cnc(C(=O)Nc2cccnc2)cc1O,0.0
O=[N+]([O-])c1ccc2nc(-c3ccccc3)[nH]c2c1,77.5
O=[N+]([O-])c1nc2ccc(-c3ccccc3)cc2[nH]1,115.7

### C10H15N3S (±1 kJ/mol)

isomer,relative enthalpy (kJ/mol)
C1C[C@@H]2Cc3[nH]nnc3CC[C@H]2CS1,0.0
C1C[C@@H]2Cc3[nH]nnc3CC[C@@H]2CS1,5.5

### C10H10S (±0.9 kJ/mol)

isomer,relative enthalpy (kJ/mol)
C=C/C=C/C(=C)c1cccs1,0.0
C=C/C=C\C(=C)c1cccs1,9.3

### C4H6BrF3O2S (±2 kJ/mol)

isomer,relative enthalpy (kJ/mol)
CS(=O)(=O)[C@@H](Br)CC(F)(F)F,0.0
CS(=O)(=O)C[C@@H](Br)C(F)(F)F,2.5

### C8H14O2 (±0.8 kJ/mol)

isomer,relative enthalpy (kJ/mol)
C=C(C)/C=C/[C@@H](O)COC,0.0
C=C(C)/C=C\[C@@H](O)COC,17.4